# Molecules in contact (computed, gas phase, best geometry found, against the relaxed molecules far apart, from a machine-learned potential, ±0.4 kJ/mol)

pair: interaction energy (kJ/mol); closest contact
CCO with OC=O: -47.1; O···H 1.74 Å
C[P@@H]O with N: -37.7; H···N 1.85 Å
C=C=CN with c1cc[nH]c1: -27.3; N···H 2.09 Å
SC#CCS with CSC: -26.6; H···S 2.46 Å
CN(C)C with CC(=O)O: -55.3; N···H 1.68 Å
CC=O with CNC(C)=O: -26.9; H···O 2.64 Å
C/N=C(/C)Cl with CN: -19.0; N···H 2.31 Å
C[C@@H](N)Br with CN(C)C: -30.5; H···N 2.04 Å
CSCN=C=O with CC(=O)O: -31.1; S···H 2.29 Å
C#CCOC with O=c1cc[nH]c(=O)[nH]1: -40.5; O···H 1.84 Å
c1cc[nH+]cc1 with CP: -60.3; H···P 2.29 Å
C=C/C=C/C#N with ClC(Cl)Cl: -24.1; N···H 2.29 Å